## Computed bond strengths (isolated molecules, 298.15 K, machine-learned potential, ±2 kJ/mol)

### CC(=O)c1cccc(C#N)n1

{"bond": "C-C", "radicals_formed": "[CH3] + N#Cc1cccc([C]=O)n1", "bond_dissociation_enthalpy_kj_per_mol": 376}
{"bond": "C-C", "radicals_formed": "C[C]=O + N#Cc1ccc[c]n1", "bond_dissociation_enthalpy_kj_per_mol": 395}
{"bond": "C-C", "radicals_formed": "CC(=O)c1ccc[c]n1 + [C]#N", "bond_dissociation_enthalpy_kj_per_mol": 526}
{"bond": "C-H", "radicals_formed": "[CH2]C(=O)c1cccc(C#N)n1 + [H]", "bond_dissociation_enthalpy_kj_per_mol": 400}
{"bond": "C-H", "radicals_formed": "CC(=O)c1[c]ccc(C#N)n1 + [H]", "bond_dissociation_enthalpy_kj_per_mol": 484}
{"bond": "C-H", "radicals_formed": "CC(=O)c1c[c]cc(C#N)n1 + [H]", "bond_dissociation_enthalpy_kj_per_mol": 473}
{"bond": "C-H", "radicals_formed": "CC(=O)c1cc[c]c(C#N)n1 + [H]", "bond_dissociation_enthalpy_kj_per_mol": 481}

### C#CN1CCOC(CC)C1

{"bond": "C-N", "radicals_formed": "[C]#C + CCC1C[N]CCO1", "bond_dissociation_enthalpy_kj_per_mol": 478}
{"bond": "C-C", "radicals_formed": "C#CN1C[CH]OCC1 + [CH2]C", "bond_dissociation_enthalpy_kj_per_mol": 373}
{"bond": "C-C", "radicals_formed": "C#CN1CCOC([CH2])C1 + [CH3]", "bond_dissociation_enthalpy_kj_per_mol": 380}
{"bond": "C-H", "radicals_formed": "[C]#CN1CCOC(CC)C1 + [H]", "bond_dissociation_enthalpy_kj_per_mol": 475}
{"bond": "C-H", "radicals_formed": "C#CN1[CH]COC(CC)C1 + [H]", "bond_dissociation_enthalpy_kj_per_mol": 395}
{"bond": "C-H", "radicals_formed": "C#CN1C[CH]OC(CC)C1 + [H]", "bond_dissociation_enthalpy_kj_per_mol": 408}
{"bond": "C-H", "radicals_formed": "C#CN1CCO[C](CC)C1 + [H]", "bond_dissociation_enthalpy_kj_per_mol": 404}
{"bond": "C-H", "radicals_formed": "C#CN1CCOC([CH]C)C1 + [H]", "bond_dissociation_enthalpy_kj_per_mol": 418}
{"bond": "C-H", "radicals_formed": "C#CN1CCOC(C[CH2])C1 + [H]", "bond_dissociation_enthalpy_kj_per_mol": 425}
{"bond": "C-H", "radicals_formed": "C#CN1[CH]C(CC)OCC1 + [H]", "bond_dissociation_enthalpy_kj_per_mol": 397}

### O=CC=CC=CO

{"bond": "C-C", "radicals_formed": "[CH]=O + [CH]=CC=CO", "bond_dissociation_enthalpy_kj_per_mol": 418}
{"bond": "C-C", "radicals_formed": "[CH]=CC=O + [CH]=CO", "bond_dissociation_enthalpy_kj_per_mol": 505}
{"bond": "C-O", "radicals_formed": "[CH]=CC=CC=O + [OH]", "bond_dissociation_enthalpy_kj_per_mol": 466}
{"bond": "C-H", "radicals_formed": "O=[C]C=CC=CO + [H]", "bond_dissociation_enthalpy_kj_per_mol": 377}
{"bond": "C-H", "radicals_formed": "O=C[C]=CC=CO + [H]", "bond_dissociation_enthalpy_kj_per_mol": 475}
{"bond": "C-H", "radicals_formed": "O=CC=[C]C=CO + [H]", "bond_dissociation_enthalpy_kj_per_mol": 427}
{"bond": "C-H", "radicals_formed": "O=CC=C[C]=CO + [H]", "bond_dissociation_enthalpy_kj_per_mol": 436}
{"bond": "C-H", "radicals_formed": "O=CC=CC=[C]O + [H]", "bond_dissociation_enthalpy_kj_per_mol": 460}
{"bond": "O-H", "radicals_formed": "[O]C=CC=CC=O + [H]", "bond_dissociation_enthalpy_kj_per_mol": 323}

### CC1CCC(C(F)(F)F)C(CO)C1

{"bond": "C-C", "radicals_formed": "[CH3] + OCC1C[CH]CCC1C(F)(F)F", "bond_dissociation_enthalpy_kj_per_mol": 374}
{"bond": "C-C", "radicals_formed": "CC1CC[CH]C(CO)C1 + F[C](F)F", "bond_dissociation_enthalpy_kj_per_mol": 418}
{"bond": "C-F", "radicals_formed": "CC1CCC([C](F)F)C(CO)C1 + [F]", "bond_dissociation_enthalpy_kj_per_mol": 531}
{"bond": "C-C", "radicals_formed": "CC1C[CH]C(C(F)(F)F)CC1 + [CH2]O", "bond_dissociation_enthalpy_kj_per_mol": 357}
{"bond": "C-O", "radicals_formed": "[CH2]C1CC(C)CCC1C(F)(F)F + [OH]", "bond_dissociation_enthalpy_kj_per_mol": 398}
{"bond": "C-H", "radicals_formed": "[CH2]C1CCC(C(F)(F)F)C(CO)C1 + [H]", "bond_dissociation_enthalpy_kj_per_mol": 428}
{"bond": "C-H", "radicals_formed": "C[C]1CCC(C(F)(F)F)C(CO)C1 + [H]", "bond_dissociation_enthalpy_kj_per_mol": 407}
{"bond": "C-H", "radicals_formed": "CC1[CH]CC(C(F)(F)F)C(CO)C1 + [H]", "bond_dissociation_enthalpy_kj_per_mol": 417}
{"bond": "C-H", "radicals_formed": "CC1C[CH]C(C(F)(F)F)C(CO)C1 + [H]", "bond_dissociation_enthalpy_kj_per_mol": 418}
{"bond": "C-H", "radicals_formed": "CC1CC[C](C(F)(F)F)C(CO)C1 + [H]", "bond_dissociation_enthalpy_kj_per_mol": 418}
{"bond": "C-H", "radicals_formed": "CC1CCC(C(F)(F)F)[C](CO)C1 + [H]", "bond_dissociation_enthalpy_kj_per_mol": 410}
{"bond": "C-H", "radicals_formed": "CC1CCC(C(F)(F)F)C([CH]O)C1 + [H]", "bond_dissociation_enthalpy_kj_per_mol": 402}
{"bond": "O-H", "radicals_formed": "CC1CCC(C(F)(F)F)C(C[O])C1 + [H]", "bond_dissociation_enthalpy_kj_per_mol": 440}
{"bond": "C-H", "radicals_formed": "CC1[CH]C(CO)C(C(F)(F)F)CC1 + [H]", "bond_dissociation_enthalpy_kj_per_mol": 418}

### O=C1CC(Cc2ccccc2)CN1Cl

{"bond": "C-C", "radicals_formed": "O=C1C[CH]CN1Cl + [CH2]c1ccccc1", "bond_dissociation_enthalpy_kj_per_mol": 323}
{"bond": "C-C", "radicals_formed": "[CH2]C1CC(=O)N(Cl)C1 + [c]1ccccc1", "bond_dissociation_enthalpy_kj_per_mol": 433}
{"bond": "Cl-N", "radicals_formed": "O=C1CC(Cc2ccccc2)C[N]1 + [Cl]", "bond_dissociation_enthalpy_kj_per_mol": 268}
{"bond": "C-H", "radicals_formed": "O=C1[CH]C(Cc2ccccc2)CN1Cl + [H]", "bond_dissociation_enthalpy_kj_per_mol": 400}
{"bond": "C-H", "radicals_formed": "O=C1C[C](Cc2ccccc2)CN1Cl + [H]", "bond_dissociation_enthalpy_kj_per_mol": 408}
{"bond": "C-H", "radicals_formed": "O=C1CC([CH]c2ccccc2)CN1Cl + [H]", "bond_dissociation_enthalpy_kj_per_mol": 372}
{"bond": "C-H", "radicals_formed": "O=C1CC(Cc2[c]cccc2)CN1Cl + [H]", "bond_dissociation_enthalpy_kj_per_mol": 471}
{"bond": "C-H", "radicals_formed": "O=C1CC(Cc2c[c]ccc2)CN1Cl + [H]", "bond_dissociation_enthalpy_kj_per_mol": 471}
{"bond": "C-H", "radicals_formed": "O=C1CC(Cc2cc[c]cc2)CN1Cl + [H]", "bond_dissociation_enthalpy_kj_per_mol": 473}
{"bond": "C-H", "radicals_formed": "O=C1CC(Cc2ccccc2)[CH]N1Cl + [H]", "bond_dissociation_enthalpy_kj_per_mol": 396}

### C=CC1CCOC1

{"bond": "C-C", "radicals_formed": "[CH]=C + [CH]1CCOC1", "bond_dissociation_enthalpy_kj_per_mol": 413}
{"bond": "C-H", "radicals_formed": "[CH]=CC1CCOC1 + [H]", "bond_dissociation_enthalpy_kj_per_mol": 466}
{"bond": "C-H", "radicals_formed": "C=[C]C1CCOC1 + [H]", "bond_dissociation_enthalpy_kj_per_mol": 454}
{"bond": "C-H", "radicals_formed": "C=C[C]1CCOC1 + [H]", "bond_dissociation_enthalpy_kj_per_mol": 347}
{"bond": "C-H", "radicals_formed": "C=CC1[CH]COC1 + [H]", "bond_dissociation_enthalpy_kj_per_mol": 413}
{"bond": "C-H", "radicals_formed": "C=CC1C[CH]OC1 + [H]", "bond_dissociation_enthalpy_kj_per_mol": 391}
{"bond": "C-H", "radicals_formed": "C=CC1[CH]OCC1 + [H]", "bond_dissociation_enthalpy_kj_per_mol": 390}

### CC(=O)OC(CO)OP(=O)(O)O

{"bond": "C-C", "radicals_formed": "[CH3] + O=[C]OC(CO)OP(=O)(O)O", "bond_dissociation_enthalpy_kj_per_mol": 412}
{"bond": "C-O", "radicals_formed": "C[C]=O + [O]C(CO)OP(=O)(O)O", "bond_dissociation_enthalpy_kj_per_mol": 411}
{"bond": "C-O", "radicals_formed": "CC([O])=O + O=P(O)(O)O[CH]CO", "bond_dissociation_enthalpy_kj_per_mol": 392}
{"bond": "C-C", "radicals_formed": "CC(=O)O[CH]OP(=O)(O)O + [CH2]O", "bond_dissociation_enthalpy_kj_per_mol": 390}
{"bond": "C-O", "radicals_formed": "[CH2]C(OC(C)=O)OP(=O)(O)O + [OH]", "bond_dissociation_enthalpy_kj_per_mol": 408}
{"bond": "C-O", "radicals_formed": "CC(=O)O[CH]CO + [O]P(=O)(O)O", "bond_dissociation_enthalpy_kj_per_mol": 423}
{"bond": "O-P", "radicals_formed": "CC(=O)OC([O])CO + O=[P](O)O", "bond_dissociation_enthalpy_kj_per_mol": 481}
{"bond": "O-P", "radicals_formed": "CC(=O)OC(CO)O[P](=O)O + [OH]", "bond_dissociation_enthalpy_kj_per_mol": 534}
{"bond": "C-H", "radicals_formed": "[CH2]C(=O)OC(CO)OP(=O)(O)O + [H]", "bond_dissociation_enthalpy_kj_per_mol": 413}
{"bond": "C-H", "radicals_formed": "CC(=O)O[C](CO)OP(=O)(O)O + [H]", "bond_dissociation_enthalpy_kj_per_mol": 415}
{"bond": "C-H", "radicals_formed": "CC(=O)OC([CH]O)OP(=O)(O)O + [H]", "bond_dissociation_enthalpy_kj_per_mol": 388}
{"bond": "O-H", "radicals_formed": "CC(=O)OC(C[O])OP(=O)(O)O + [H]", "bond_dissociation_enthalpy_kj_per_mol": 450}
{"bond": "O-H", "radicals_formed": "CC(=O)OC(CO)OP([O])(=O)O + [H]", "bond_dissociation_enthalpy_kj_per_mol": 485}

### CN(C)c1coc(Cl)n1

{"bond": "C-N", "radicals_formed": "[CH3] + C[N]c1coc(Cl)n1", "bond_dissociation_enthalpy_kj_per_mol": 290}
{"bond": "C-N", "radicals_formed": "C[N]C + Clc1n[c]co1", "bond_dissociation_enthalpy_kj_per_mol": 437}
{"bond": "C-Cl", "radicals_formed": "CN(C)c1co[c]n1 + [Cl]", "bond_dissociation_enthalpy_kj_per_mol": 416}
{"bond": "C-H", "radicals_formed": "[CH2]N(C)c1coc(Cl)n1 + [H]", "bond_dissociation_enthalpy_kj_per_mol": 387}
{"bond": "C-H", "radicals_formed": "CN(C)c1[c]oc(Cl)n1 + [H]", "bond_dissociation_enthalpy_kj_per_mol": 470}